# Computed heats of reaction (gas phase, 298.15 K, from a machine-learned potential, ±0.6 kcal/mol)

reaction: type | heat of reaction (kcal/mol)
CCC(C)(Cl)N=[N+]=[N-] + hydrogen chloride, Cl = CCC(C)N=[N+]=[N-] + chlorine, ClCl: reverse of the chlorination of a saturated carbon | 32.4
CC=CCCCCC = CC#CCCCCC + hydrogen, [H][H]: reverse of the hydrogenation of the C#C bond to C=C | 38.1
CC(COCF)=NO + water, O = CC(=O)COCF + hydroxylamine, NO: reverse of the oxime formation | 11.7